**Effects of one substituent, calculated (isolated molecules, 298.15 K, machine-learned potential, ±0.6 kcal/mol)**

**Bond dissociation enthalpy**

substituent	molecule	product	bond dissociation enthalpy (kcal/mol)
carboxy	Nc1cocc1C(=O)O	Nc1[c]occ1C(=O)O + [H]	121.6
fluoro	Nc1cocc1F	Nc1[c]occ1F + [H]	120.6
ethyl	CCc1cocc1N	CCc1co[c]c1N + [H]	118.8
aminomethyl	NCc1cocc1N	NCc1co[c]c1N + [H]	120.3
benzyl	Nc1cocc1Cc1ccccc1	Nc1[c]occ1Cc1ccccc1 + [H]	120.2
bromo	Nc1cocc1Br	Nc1[c]occ1Br + [H]	120.8
tert-butyl	CC(C)(C)c1cocc1N	CC(C)(C)c1co[c]c1N + [H]	119.7
ethynyl	C#Cc1cocc1N	C#Cc1co[c]c1N + [H]	121.0
nitro	Nc1cocc1[N+](=O)[O-]	Nc1[c]occ1[N+](=O)[O-] + [H]	118.8
chloro	Nc1cocc1Cl	Nc1[c]occ1Cl + [H]	119.1
mercapto	Nc1cocc1S	Nc1[c]occ1S + [H]	120.5
methoxy	COc1cocc1N	COc1co[c]c1N + [H]	120.3
methylthio	CSc1cocc1N	CSc1co[c]c1N + [H]	120.2
cyano	N#Cc1cocc1N	N#Cc1co[c]c1N + [H]	121.7
carbamoyl	NC(=O)c1cocc1N	NC(=O)c1co[c]c1N + [H]	121.2
hydroxymethyl	Nc1cocc1CO	Nc1[c]occ1CO + [H]	117.8
methylsulfonyl	CS(=O)(=O)c1cocc1N	CS(=O)(=O)c1co[c]c1N + [H]	121.4
isopropyl	CC(C)c1cocc1N	CC(C)c1co[c]c1N + [H]	119.9
methyl	Cc1cocc1N	Cc1co[c]c1N + [H]	120.1
dimethylamino	CN(C)c1cocc1N	CN(C)c1co[c]c1N + [H]	119.9

substituent	molecule	product	bond dissociation enthalpy (kcal/mol)
mercapto	COC(=O)CNC(=O)c1cccc(S)c1	COC(=O)[CH]NC(=O)c1cccc(S)c1 + [H]	84.0
methylsulfonyl	COC(=O)CNC(=O)c1cccc(S(C)(=O)=O)c1	COC(=O)[CH]NC(=O)c1cccc(S(C)(=O)=O)c1 + [H]	84.6
fluoro	COC(=O)CNC(=O)c1cccc(F)c1	COC(=O)[CH]NC(=O)c1cccc(F)c1 + [H]	84.2
isopropyl	COC(=O)CNC(=O)c1cccc(C(C)C)c1	COC(=O)[CH]NC(=O)c1cccc(C(C)C)c1 + [H]	83.7
tert-butyl	COC(=O)CNC(=O)c1cccc(C(C)(C)C)c1	COC(=O)[CH]NC(=O)c1cccc(C(C)(C)C)c1 + [H]	83.7
dimethylamino	COC(=O)CNC(=O)c1cccc(N(C)C)c1	COC(=O)[CH]NC(=O)c1cccc(N(C)C)c1 + [H]	83.5
formyl	COC(=O)CNC(=O)c1cccc(C=O)c1	COC(=O)[CH]NC(=O)c1cccc(C=O)c1 + [H]	84.4
hydroxy	COC(=O)CNC(=O)c1cccc(O)c1	COC(=O)[CH]NC(=O)c1cccc(O)c1 + [H]	83.9
carbamoyl	COC(=O)CNC(=O)c1cccc(C(N)=O)c1	COC(=O)[CH]NC(=O)c1cccc(C(N)=O)c1 + [H]	84.3
chloro	COC(=O)CNC(=O)c1cccc(Cl)c1	COC(=O)[CH]NC(=O)c1cccc(Cl)c1 + [H]	84.2
methoxycarbonyl	COC(=O)CNC(=O)c1cccc(C(=O)OC)c1	COC(=O)[CH]NC(=O)c1cccc(C(=O)OC)c1 + [H]	84.1
cyclopropyl	COC(=O)CNC(=O)c1cccc(C2CC2)c1	COC(=O)[CH]NC(=O)c1cccc(C2CC2)c1 + [H]	83.7
ethyl	CCc1cccc(C(=O)NCC(=O)OC)c1	CCc1cccc(C(=O)N[CH]C(=O)OC)c1 + [H]	83.7
trifluoromethyl	COC(=O)CNC(=O)c1cccc(C(F)(F)F)c1	COC(=O)[CH]NC(=O)c1cccc(C(F)(F)F)c1 + [H]	84.5
vinyl	C=Cc1cccc(C(=O)NCC(=O)OC)c1	C=Cc1cccc(C(=O)N[CH]C(=O)OC)c1 + [H]	83.9
methylthio	COC(=O)CNC(=O)c1cccc(SC)c1	COC(=O)[CH]NC(=O)c1cccc(SC)c1 + [H]	83.9
amino	COC(=O)CNC(=O)c1cccc(N)c1	COC(=O)[CH]NC(=O)c1cccc(N)c1 + [H]	83.7
aminomethyl	COC(=O)CNC(=O)c1cccc(CN)c1	COC(=O)[CH]NC(=O)c1cccc(CN)c1 + [H]	83.7
acetoxy	COC(=O)CNC(=O)c1cccc(OC(C)=O)c1	COC(=O)[CH]NC(=O)c1cccc(OC(C)=O)c1 + [H]	84.1
nitro	COC(=O)CNC(=O)c1cccc([N+](=O)[O-])c1	COC(=O)[CH]NC(=O)c1cccc([N+](=O)[O-])c1 + [H]	84.8

**Proton affinity**

substituent	molecule	product	proton affinity (kcal/mol)
chloro	NCCOC(=O)c1cccc(Cl)c1	NCCOC(=[OH+])c1cccc(Cl)c1	204.8
methyl	Cc1cccc(C(=O)OCCN)c1	Cc1cccc(C(=[OH+])OCCN)c1	209.8
bromo	NCCOC(=O)c1cccc(Br)c1	NCCOC(=[OH+])c1cccc(Br)c1	204.9
cyclopropyl	NCCOC(=O)c1cccc(C2CC2)c1	NCCOC(=[OH+])c1cccc(C2CC2)c1	210.4
methylthio	CSc1cccc(C(=O)OCCN)c1	CSc1cccc(C(=[OH+])OCCN)c1	209.0
acetyl	CC(=O)c1cccc(C(=O)OCCN)c1	CC(=O)c1cccc(C(=[OH+])OCCN)c1	207.3
hydroxymethyl	NCCOC(=O)c1cccc(CO)c1	NCCOC(=[OH+])c1cccc(CO)c1	211.6
phenyl	NCCOC(=O)c1cccc(-c2ccccc2)c1	NCCOC(=[OH+])c1cccc(-c2ccccc2)c1	209.9
cyano	N#Cc1cccc(C(=O)OCCN)c1	N#Cc1cccc(C(=[OH+])OCCN)c1	199.9
nitro	NCCOC(=O)c1cccc([N+](=O)[O-])c1	NCCOC(=[OH+])c1cccc([N+](=O)[O-])c1	199.8
methylsulfonyl	CS(=O)(=O)c1cccc(C(=O)OCCN)c1	CS(=O)(=O)c1cccc(C(=[OH+])OCCN)c1	203.2